## Computed conformers (isolated molecules, atoms numbered as in the SMILES, hydrogens last, ±0.1 kcal/mol)

### CC(C)(C)C(=O)N1CN[C@@H]2CCCN[C@H]2[C@@H]1C(=O)NC1(Cl)CCC1

conformer: shape, energy above the lowest (kcal/mol)
1: C1-C2-C5-O6 4°; C2-C5-N7-C8 8°; C15-C16-C17-O18 -8°; C16-C17-N19-C20 -175°; C17-N19-C20-Cl21 78°; N9 on C10 equatorial; C16 on C15 equatorial; hydrogen bond N19-H···O6 1.92 Å, 0.00
2: C1-C2-C5-O6 22°; C2-C5-N7-C8 -174°; C15-C16-C17-O18 48°; C16-C17-N19-C20 174°; C17-N19-C20-Cl21 -79°; N9 on C10 equatorial; C16 on C15 equatorial; hydrogen bond N14-H···O18 2.28 Å, 0.37
3: C1-C2-C5-O6 -98°; C2-C5-N7-C8 -48°; C15-C16-C17-O18 -164°; C16-C17-N19-C20 -177°; C17-N19-C20-Cl21 179°; N9 on C10 equatorial; C16 on C15 equatorial; hydrogen bond N19-H···N14 1.93 Å, 2.18
4: C1-C2-C5-O6 104°; C2-C5-N7-C8 46°; C15-C16-C17-O18 85°; C16-C17-N19-C20 -175°; C17-N19-C20-Cl21 80°; N9 on C10 equatorial; C16 on C15 equatorial, 4.20
5: C1-C2-C5-O6 -1°; C2-C5-N7-C8 -171°; C15-C16-C17-O18 50°; C16-C17-N19-C20 -173°; C17-N19-C20-Cl21 72°; N9 on C10 equatorial; C16 on C15 equatorial, 5.77

### CC(C)(C)C(=O)N1CN[C@@H]2CCCN[C@H]2[C@H]1C(=O)NC1(Cl)CCC1

1: C1-C2-C5-O6 -11°; C2-C5-N7-C8 24°; C15-C16-C17-O18 10°; C16-C17-N19-C20 -180°; C17-N19-C20-Cl21 -74°; N9 on C10 equatorial; C16 on C15 equatorial; hydrogen bond N14-H···O18 2.20 Å; hydrogen bond N19-H···O6 1.99 Å, 0.00
2: C1-C2-C5-O6 118°; C2-C5-N7-C8 9°; C15-C16-C17-O18 147°; C16-C17-N19-C20 -178°; C17-N19-C20-Cl21 -179°; N9 on C10 equatorial; C16 on C15 equatorial; hydrogen bond N19-H···N14 1.92 Å, 0.57
3: C1-C2-C5-O6 -3°; C2-C5-N7-C8 18°; C15-C16-C17-O18 128°; C16-C17-N19-C20 169°; C17-N19-C20-Cl21 -76°; hydrogen bond N19-H···N14 1.91 Å, 4.73
4: C1-C2-C5-O6 -8°; C2-C5-N7-C8 20°; C15-C16-C17-O18 25°; C16-C17-N19-C20 -161°; C17-N19-C20-Cl21 74°; hydrogen bond N19-H···O6 1.99 Å, 6.45
5: C1-C2-C5-O6 125°; C2-C5-N7-C8 -25°; C15-C16-C17-O18 129°; C16-C17-N19-C20 169°; C17-N19-C20-Cl21 -76°; hydrogen bond N19-H···N14 1.90 Å, 6.62